Calculated conformers (isolated molecules, atoms numbered as in the SMILES, hydrogens last, from a machine-learned potential, ±0.1 kcal/mol)

**CC(C)c1ccnc(CN)n1**

conformer,shape,ΔE (kcal/mol)
1,C1-C2-C4-C5 -118°; N7-C8-C9-N10 -34°; C8-C9-N10-H23 -66°,0.00
2,C1-C2-C4-C5 -117°; N7-C8-C9-N10 -152°; C8-C9-N10-H23 65°,0.05
3,C1-C2-C4-C5 62°; N7-C8-C9-N10 -9°; C8-C9-N10-H23 54°,0.79
4,C1-C2-C4-C5 63°; N7-C8-C9-N10 -32°; C8-C9-N10-H23 -67°,0.81
5,C1-C2-C4-C5 61°; N7-C8-C9-N10 150°; C8-C9-N10-H23 -65°,0.86

**CC(C)c1ccnc(Cc2ccccc2)n1**

conformer,shape,ΔE (kcal/mol)
1,C1-C2-C4-C5 -120°; N7-C8-C9-C10 -92°; C8-C9-C10-C11 -89°,0.00
2,C1-C2-C4-C5 -117°; N7-C8-C9-C10 95°; C8-C9-C10-C11 -86°,0.01
3,C1-C2-C4-C5 -122°; N7-C8-C9-C10 -97°; C8-C9-C10-C11 -92°,0.02
4,C1-C2-C4-C5 -119°; N7-C8-C9-C10 -89°; C8-C9-C10-C11 -85°,0.02
5,C1-C2-C4-C5 -118°; N7-C8-C9-C10 -97°; C8-C9-C10-C11 -80°,0.02

**CC(C)c1ccncn1**

conformer,shape,ΔE (kcal/mol)
1,C1-C2-C4-C5 -118°,0.00
2,C1-C2-C4-C5 62°,0.81

19
CC(C)c1ccncn1 conformer 1, 0.00 kcal/mol
C -1.74 0.69 -1.05
C -0.28 0.25 -1.11
C -0.14 -1.07 -1.86
C 0.27 0.11 0.29
C 1.33 0.88 0.75
C 1.76 0.67 2.05
N 1.19 -0.23 2.86
C 0.18 -0.92 2.32
N -0.31 -0.80 1.08
H -2.33 -0.05 -0.53
H -1.85 1.64 -0.53
H -2.14 0.81 -2.06
H 0.31 1.02 -1.61
H -0.70 -1.85 -1.35
H -0.52 -0.97 -2.88
H 0.90 -1.38 -1.92
H 1.81 1.61 0.12
H 2.58 1.23 2.47
H -0.30 -1.65 2.95

19
CC(C)c1ccncn1 conformer 2, 0.81 kcal/mol
C 0.23 1.27 -1.69
C -0.02 -0.15 -1.19
C -1.46 -0.58 -1.43
C 0.35 -0.28 0.27
C -0.30 0.45 1.26
C 0.11 0.26 2.57
N 1.10 -0.59 2.89
C 1.65 -1.23 1.87
N 1.34 -1.13 0.58
H -0.42 1.98 -1.17
H 1.26 1.57 -1.53
H 0.01 1.34 -2.75
H 0.65 -0.83 -1.72
H -2.16 0.08 -0.91
H -1.70 -0.54 -2.49
H -1.63 -1.60 -1.08
H -1.10 1.13 1.02
H -0.35 0.79 3.38
H 2.45 -1.92 2.12

**CC(C)c1nccc(-c2ccc(Cl)cc2)n1**

conformer,shape,ΔE (kcal/mol)
1,C1-C2-C4-N5 -114°; C7-C8-C9-C10 21°,0.00
2,C1-C2-C4-N5 60°; C7-C8-C9-C10 159°,0.05

**CC(C)c1nccc(-c2ccc(F)cc2)n1**

conformer,shape,ΔE (kcal/mol)
1,C1-C2-C4-N5 -123°; C7-C8-C9-C10 -22°,0.00
2,C1-C2-C4-N5 67°; C7-C8-C9-C10 -21°,0.05

**CC(C)c1nccc(CC#N)n1**

conformer,shape,ΔE (kcal/mol)
1,C1-C2-C4-N5 -61°; C7-C8-C9-C10 0°,0.00
2,C1-C2-C4-N5 109°; C7-C8-C9-C10 -1°,0.10
3,C1-C2-C4-N5 114°; C7-C8-C9-C10 -102°,1.77
4,C1-C2-C4-N5 130°; C7-C8-C9-C10 95°,1.78
5,C1-C2-C4-N5 52°; C7-C8-C9-C10 -107°,1.87